**Reaction thermochemistry, calculated (gas phase, 298.15 K, ±0.5 to 1 kcal/mol)**

| reaction | heat of reaction (kcal/mol) |
| --- | --- |
| O=C(O)CCc1cccc([N+](=O)[O-])c1 + methane, C = acetic acid, CC(=O)O + CCc1cccc([N+](=O)[O-])c1 | 2.8 |
| O=C(O)CCc1cccc([N+](=O)[O-])c1 + methane, C = CCCc1cccc([N+](=O)[O-])c1 + formic acid, O=CO | 9.9 |
| O=C(O)CCc1cccc([N+](=O)[O-])c1 + chlorine, ClCl = O=C(O)CC(Cl)c1cccc([N+](=O)[O-])c1 + hydrogen chloride, Cl | -27.8 |
| O=C(O)CCc1cccc([N+](=O)[O-])c1 + chlorine, ClCl = O=C(O)C(Cl)Cc1cccc([N+](=O)[O-])c1 + hydrogen chloride, Cl | -25.4 |
| COC1CCC1=O + chlorine, ClCl = COC1(Cl)CCC1=O + hydrogen chloride, Cl | -33.5 |
| COC1CCC1=O + hydrogen, [H][H] = COC1CCC1O | -16.7 |
| COC1CCC1=O + water, O = COC1CCC1(O)O | -8.3 |
| COC1CCC1=O + methylamine, CN = CN=C1CCC1OC + water, O | -1.3 |
| O=C1CC(c2ccc([N+](=O)[O-])cc2)C(=O)O1 + chlorine, ClCl = O=C1OC(=O)C(c2ccc([N+](=O)[O-])cc2)C1Cl + hydrogen chloride, Cl | -23.9 |
| O=C1CC(c2ccc([N+](=O)[O-])cc2)C(=O)O1 + nitric acid, O[N+](=O)[O-] = O=C1CC(c2ccc([N+](=O)[O-])c([N+](=O)[O-])c2)C(=O)O1 + water, O | -18.0 |
| O=C1CC(c2ccc([N+](=O)[O-])cc2)C(=O)O1 + 3 hydrogen, [H][H] = Nc1ccc(C2CC(=O)OC2=O)cc1 + 2 water, O | -111.0 |
| O=C1CC(c2ccc([N+](=O)[O-])cc2)C(=O)O1 + chlorine, ClCl = O=C1CC(c2ccc([N+](=O)[O-])c(Cl)c2)C(=O)O1 + hydrogen chloride, Cl | -21.7 |